Conformers (computed, gas phase, atoms numbered as in the SMILES, hydrogens last, from a machine-learned potential, ±0.1 kcal/mol)

CN[C@@H]1CC[C@H]2C[C@@H](/C=N/O)SC[C@H]2O1

conformer: shape, relative energy (kcal/mol)
1: C1-N2-C3-C4 -164°; C7-C8-C9-N10 -118°; C9-N10-O11-H30 179°, 0.00
2: C1-N2-C3-C4 -164°; C7-C8-C9-N10 6°; C9-N10-O11-H30 180°, 0.53
3: C1-N2-C3-C4 -163°; C7-C8-C9-N10 6°; C9-N10-O11-H30 -180°, 0.54
4: C1-N2-C3-C4 73°; C7-C8-C9-N10 -118°; C9-N10-O11-H30 179°, 1.20
5: C1-N2-C3-C4 73°; C7-C8-C9-N10 7°; C9-N10-O11-H30 180°, 1.63

CS(=O)(=O)[C@@H]1[C@@H]2C[C@@H]21

1: C1-S2-C5-C6 -64°, 0.00
2: C1-S2-C5-C6 -143°, 2.31

16
CS(=O)(=O)[C@@H]1[C@@H]2C[C@@H]21 conformer 1, 0.00 kcal/mol
C -0.609 0.135 2.177
S 0.721 -0.424 1.156
O 0.472 -1.797 0.827
O 1.955 -0.052 1.786
C 0.556 0.603 -0.292
C -0.612 0.573 -1.215
C -0.457 -0.789 -1.815
C 0.738 0.096 -1.675
H -0.489 1.198 2.371
H -1.551 -0.075 1.679
H -0.528 -0.429 3.102
H 0.984 1.575 -0.075
H -1.166 1.422 -1.574
H -0.547 -1.666 -1.193
H -0.836 -0.891 -2.825
H 1.368 0.522 -2.434

16
CS(=O)(=O)[C@@H]1[C@@H]2C[C@@H]21 conformer 2, 2.31 kcal/mol
C 1.421 1.948 -0.738
S 0.196 0.695 -0.983
O 0.709 -0.233 -1.950
O -1.059 1.350 -1.217
C 0.140 -0.111 0.628
C -0.043 -1.577 0.739
C -1.407 -1.688 0.139
C -1.134 -0.640 1.168
H 1.084 2.635 0.034
H 2.367 1.482 -0.478
H 1.504 2.463 -1.692
H 0.821 0.365 1.326
H 0.529 -2.282 1.313
H -1.560 -1.396 -0.893
H -2.002 -2.531 0.467
H -1.568 -0.480 2.137

C#C[C@@H]1NCC[C@H](C(=O)Cc2ccc(CC(O)(O)F)cc2)S1

1: C6-C7-C8-O9 84°; C7-C8-C10-C11 73°; C8-C10-C11-C12 64°; C13-C14-C15-C16 94°; C14-C15-C16-O17 -177°; C2 on C3 equatorial; C8 on C7 equatorial, 0.00
2: C6-C7-C8-O9 8°; C7-C8-C10-C11 -179°; C8-C10-C11-C12 -110°; C13-C14-C15-C16 85°; C14-C15-C16-O17 55°; C2 on C3 axial; C8 on C7 axial, 0.40
3: C6-C7-C8-O9 83°; C7-C8-C10-C11 75°; C8-C10-C11-C12 66°; C13-C14-C15-C16 96°; C14-C15-C16-O17 -55°; C2 on C3 equatorial; C8 on C7 equatorial, 1.15
4: C6-C7-C8-O9 -2°; C7-C8-C10-C11 -56°; C8-C10-C11-C12 106°; C13-C14-C15-C16 90°; C14-C15-C16-O17 175°; C2 on C3 equatorial; C8 on C7 equatorial, 1.88
5: C6-C7-C8-O9 123°; C7-C8-C10-C11 -163°; C8-C10-C11-C12 -111°; C13-C14-C15-C16 -96°; C14-C15-C16-O17 -71°; C2 on C3 equatorial; C8 on C7 equatorial, 3.09